Conformers (computed, isolated molecules, atoms numbered as in the SMILES, hydrogens last, from a machine-learned potential, ±0.1 kcal/mol)

CC(C)(C)COC(=O)CC(C)(C)C:

conformer: shape | relative energy (kcal/mol)
1: C1-C2-C5-O6 61°; C2-C5-O6-C7 175°; C5-O6-C7-O8 2°; O6-C7-C9-C10 99°; C7-C9-C10-C11 -56° | 0.00
2: C1-C2-C5-O6 179°; C2-C5-O6-C7 175°; C5-O6-C7-O8 1°; O6-C7-C9-C10 95°; C7-C9-C10-C11 61° | 0.05
3: C1-C2-C5-O6 -179°; C2-C5-O6-C7 180°; C5-O6-C7-O8 2°; O6-C7-C9-C10 103°; C7-C9-C10-C11 -170° | 0.10
4: C1-C2-C5-O6 -61°; C2-C5-O6-C7 -179°; C5-O6-C7-O8 0°; O6-C7-C9-C10 179°; C7-C9-C10-C11 -180° | 0.59
5: C1-C2-C5-O6 57°; C2-C5-O6-C7 104°; C5-O6-C7-O8 -4°; O6-C7-C9-C10 94°; C7-C9-C10-C11 -64° | 0.64

CC(C)(C)COC(=O)CC(F)F:

1: C1-C2-C5-O6 -180°; C2-C5-O6-C7 -179°; C5-O6-C7-O8 1°; O6-C7-C9-C10 -147°; C7-C9-C10-F11 -173° | 0.00
2: C1-C2-C5-O6 178°; C2-C5-O6-C7 104°; C5-O6-C7-O8 2°; O6-C7-C9-C10 136°; C7-C9-C10-F11 -67° | 0.08
3: C1-C2-C5-O6 -62°; C2-C5-O6-C7 105°; C5-O6-C7-O8 1°; O6-C7-C9-C10 148°; C7-C9-C10-F11 174° | 0.10
4: C1-C2-C5-O6 62°; C2-C5-O6-C7 177°; C5-O6-C7-O8 2°; O6-C7-C9-C10 43°; C7-C9-C10-F11 179° | 0.51

CC(C)(C)COC(=O)CCl:

1: C1-C2-C5-O6 59°; C2-C5-O6-C7 103°; C5-O6-C7-O8 5°; O6-C7-C9-Cl10 69° | 0.00
2: C1-C2-C5-O6 -60°; C2-C5-O6-C7 173°; C5-O6-C7-O8 2°; O6-C7-C9-Cl10 50° | 0.07
3: C1-C2-C5-O6 61°; C2-C5-O6-C7 -180°; C5-O6-C7-O8 0°; O6-C7-C9-Cl10 -180° | 0.19
4: C1-C2-C5-O6 60°; C2-C5-O6-C7 105°; C5-O6-C7-O8 0°; O6-C7-C9-Cl10 -179° | 0.42
5: C1-C2-C5-O6 -62°; C2-C5-O6-C7 107°; C5-O6-C7-O8 -3°; O6-C7-C9-Cl10 -66° | 0.71